**Computed isomers (isolated molecules, 298.15 K)**

C5H6BF3O3 (±0.9 kJ/mol)

isomer: ΔH relative to the lowest isomer listed (kJ/mol)
OB(O)/C=C/C=C/OC(F)(F)F: 0
OB(O)/C=C/C=C\OC(F)(F)F: 1
OB(O)/C=C\C=C/OC(F)(F)F: 5
OB(O)/C=C\C=C\OC(F)(F)F: 5

C10H14O3 (±2 kJ/mol)

CCC(O)(O)COc1ccccc1: 0
COC(=O)CC(=O)/C=C/CC1CC1: 117